Bond dissociation enthalpy by substituent (calculated, isolated molecules, 298.15 K, ±0.02 eV)

| substituent | molecule | product | bond dissociation enthalpy (eV) |
| --- | --- | --- | --- |
| aminomethyl | NCCNS(=O)(=O)CN | NCCN[S](=O)=O + [CH2]N | 2.943 |
| H | CNS(=O)(=O)CN | CN[S](=O)=O + [CH2]N | 2.957 |
| amino | NCNS(=O)(=O)CN | NCN[S](=O)=O + [CH2]N | 2.958 |
| ethynyl | C#CCNS(=O)(=O)CN | C#CCN[S](=O)=O + [CH2]N | 2.976 |
| tert-butyl | CC(C)(C)CNS(=O)(=O)CN | CC(C)(C)CN[S](=O)=O + [CH2]N | 2.978 |
| vinyl | C=CCNS(=O)(=O)CN | C=CCN[S](=O)=O + [CH2]N | 2.978 |
| isopropyl | CC(C)CNS(=O)(=O)CN | CC(C)CN[S](=O)=O + [CH2]N | 2.979 |
| acetoxy | CC(=O)OCNS(=O)(=O)CN | CC(=O)OCN[S](=O)=O + [CH2]N | 2.980 |
| ethyl | CCCNS(=O)(=O)CN | CCCN[S](=O)=O + [CH2]N | 2.982 |
| methyl | CCNS(=O)(=O)CN | CCN[S](=O)=O + [CH2]N | 2.983 |
| methoxycarbonyl | COC(=O)CNS(=O)(=O)CN | COC(=O)CN[S](=O)=O + [CH2]N | 2.990 |
| carboxy | NCS(=O)(=O)NCC(=O)O | [CH2]N + O=C(O)CN[S](=O)=O | 2.991 |
| formyl | NCS(=O)(=O)NCC=O | [CH2]N + O=CCN[S](=O)=O | 2.991 |
| hydroxymethyl | NCS(=O)(=O)NCCO | [CH2]N + O=[S](=O)NCCO | 2.993 |
| carbamoyl | NCS(=O)(=O)NCC(N)=O | [CH2]N + NC(=O)CN[S](=O)=O | 2.995 |
| cyclopropyl | NCS(=O)(=O)NCC1CC1 | [CH2]N + O=[S](=O)NCC1CC1 | 2.997 |
| methylthio | CSCNS(=O)(=O)CN | CSCN[S](=O)=O + [CH2]N | 3.007 |
| phenyl | NCS(=O)(=O)NCc1ccccc1 | [CH2]N + O=[S](=O)NCc1ccccc1 | 3.008 |
| benzyl | NCS(=O)(=O)NCCc1ccccc1 | [CH2]N + O=[S](=O)NCCc1ccccc1 | 3.012 |
| bromo | NCS(=O)(=O)NCBr | [CH2]N + O=[S](=O)NCBr | 3.022 |
| acetamido | CC(=O)NCNS(=O)(=O)CN | CC(=O)NCN[S](=O)=O + [CH2]N | 3.039 |
| acetyl | CC(=O)CNS(=O)(=O)CN | CC(=O)CN[S](=O)=O + [CH2]N | 3.046 |
| mercapto | NCS(=O)(=O)NCS | [CH2]N + O=[S](=O)NCS | 3.047 |
| trifluoromethyl | NCS(=O)(=O)NCC(F)(F)F | [CH2]N + O=[S](=O)NCC(F)(F)F | 3.048 |
| dimethylamino | CN(C)CNS(=O)(=O)CN | CN(C)CN[S](=O)=O + [CH2]N | 3.051 |
| methoxy | COCNS(=O)(=O)CN | COCN[S](=O)=O + [CH2]N | 3.054 |
| chloro | NCS(=O)(=O)NCCl | [CH2]N + O=[S](=O)NCCl | 3.061 |
| cyano | N#CCNS(=O)(=O)CN | N#CCN[S](=O)=O + [CH2]N | 3.061 |
| fluoro | NCS(=O)(=O)NCF | [CH2]N + O=[S](=O)NCF | 3.073 |
| methylsulfonyl | CS(=O)(=O)CNS(=O)(=O)CN | CS(=O)(=O)CN[S](=O)=O + [CH2]N | 3.094 |
| nitro | NCS(=O)(=O)NC[N+](=O)[O-] | [CH2]N + O=[N+]([O-])CN[S](=O)=O | 3.100 |
| hydroxy | NCS(=O)(=O)NCO | [CH2]N + O=[S](=O)NCO | 3.113 |